Electron affinities of radicals (calculated, gas phase, 298.15 K, ±0.02 eV)

radical: anion, electron affinity (eV)
CC[C](N)C(=O)NCO: CC[C-](N)C(=O)NCO, 1.144
N[C](Cl)C(=O)OCS: N[C-](Cl)C(=O)OCS, 1.661
CCN1CCC([O])CC1: CCN1CCC([O-])CC1, 2.022
[NH]c1cccnc1F: [NH-]c1cccnc1F, 2.072
C=CN1CC(S)[CH]C1=O: C=CN1CC(S)[CH-]C1=O, 2.204
CCC(N)C(=O)NC[O]: CCC(N)C(=O)NC[O-], 2.505
NC(Cl)C(=O)OC[S]: NC(Cl)C(=O)OC[S-], 2.639
C=CN1CC([S])CC1=O: C=CN1CC([S-])CC1=O, 2.702
CCC(N)C(=O)[N]CO: CCC(N)C(=O)[N-]CO, 3.257
[O]C(=O)OC1CCCC1: O=C([O-])OC1CCCC1, 3.639